**Calculated enthalpies of homolysis (isolated molecules, 298.15 K, ±0.5 kcal/mol)**

C=CCCC(=O)ON=CCF

bond,radicals formed,enthalpy of homolysis (kcal/mol)
N-O,C=CCCC([O])=O + [N]=CCF,51.7
C-C,[CH2]C=C + [CH2]C(=O)ON=CCF,71.9
C-O,C=CCC[C]=O + [O]N=CCF,73.2
C-H,C=CCCC(=O)ON=C[CH]F + [H],86.3
C-H,C=C[CH]CC(=O)ON=CCF + [H],86.8
C-C,[CH2]CC=C + O=[C]ON=CCF,92.6
C-H,C=CC[CH]C(=O)ON=CCF + [H],94.7
C-C,[CH]=NOC(=O)CCC=C + [CH2]F,96.3
C-F,[CH2]C=NOC(=O)CCC=C + [F],96.6
C-C,[CH]=C + [CH2]CC(=O)ON=CCF,100.5
C-H,C=CCCC(=O)ON=[C]CF + [H],105.5
C-H,C=[C]CCC(=O)ON=CCF + [H],108.0
C-H,[CH]=CCCC(=O)ON=CCF + [H],111.3

C=NOC(=O)CC#CC

bond,radicals formed,enthalpy of homolysis (kcal/mol)
N-O,C=[N] + CC#CCC([O])=O,48.9
C-O,C=N[O] + CC#CC[C]=O,71.2
C-C,C=NO[C]=O + [CH2]C#CC,77.3
C-H,C=NOC(=O)[CH]C#CC + [H],84.3
C-H,[CH2]C#CCC(=O)ON=C + [H],91.4
C-H,[CH]=NOC(=O)CC#CC + [H],104.6
C-C,[CH2]C(=O)ON=C + [C]#CC,118.2
C-C,[C]#CCC(=O)ON=C + [CH3],126.2

C=NOC(=O)CC#N

bond,radicals formed,enthalpy of homolysis (kcal/mol)
N-O,C=[N] + N#CCC([O])=O,51.4
C-O,C=N[O] + N#CC[C]=O,72.3
C-C,C=NO[C]=O + [CH2]C#N,80.1
C-H,C=NOC(=O)[CH]C#N + [H],90.7
C-H,[CH]=NOC(=O)CC#N + [H],105.4
C-C,[CH2]C(=O)ON=C + [C]#N,112.6

C=NOC(=O)CC(=O)O

bond,radicals formed,enthalpy of homolysis (kcal/mol)
N-O,C=[N] + [O]C(=O)CC(=O)O,51.5
C-O,C=N[O] + O=[C]CC(=O)O,72.6
C-C,C=NO[C]=O + [CH2]C(=O)O,85.1
C-C,[CH2]C(=O)ON=C + O=[C]O,86.7
C-H,C=NOC(=O)[CH]C(=O)O + [H],93.4
C-H,[CH]=NOC(=O)CC(=O)O + [H],105.5
C-O,C=NOC(=O)C[C]=O + [OH],109.3
O-H,C=NOC(=O)CC([O])=O + [H],110.3